Electron affinities of radicals, computed (isolated molecules, 298.15 K, ±1.8 kJ/mol):

radical: anion | electron affinity (kJ/mol)
O=C(O)[N]C1CC1: O=C(O)[N-]C1CC1 | 246.4
O=C(O)[N]c1ccccc1: O=C(O)[N-]c1ccccc1 | 284.0
O=C(O)[N]Cc1ccccc1: O=C(O)[N-]Cc1ccccc1 | 291.1
O=C(O)[N]CCO: O=C(O)[N-]CCO | 299.6
O=C(O)[N]CO: O=C(O)[N-]CO | 302.5
O=C(O)[N]Cl: O=C(O)[N-]Cl | 306.7
O=C(O)[N]CCl: O=C(O)[N-]CCl | 319.5
[O]C(=O)NC1CC1: O=C([O-])NC1CC1 | 321.0
O=C(O)[N]c1ccc(C(F)(F)F)cc1: O=C(O)[N-]c1ccc(C(F)(F)F)cc1 | 330.8
[O]C(=O)NCc1ccccc1: O=C([O-])NCc1ccccc1 | 337.9
[O]C(=O)N(c1ccc(F)cc1)C1CC1: O=C([O-])N(c1ccc(F)cc1)C1CC1 | 357.6
[O]C(=O)NCO: O=C([O-])NCO | 361.9
[O]C(=O)Nc1ccccc1: O=C([O-])Nc1ccccc1 | 365.5
[O]C(=O)NCCO: O=C([O-])NCCO | 366.0
[O]C(=O)NCCl: O=C([O-])NCCl | 376.8
[O]C(=O)NCl: O=C([O-])NCl | 385.7
[O]C(=O)Nc1ccc(C(F)(F)F)cc1: O=C([O-])Nc1ccc(C(F)(F)F)cc1 | 400.1
O=C(O)[N]C(=O)O: O=C(O)[N-]C(=O)O | 422.0
[O]C(=O)NC(=O)O: O=C([O-])NC(=O)O | 465.4